Calculated reaction enthalpies from bond strengths (isolated molecules, 298.15 K, bond dissociation enthalpies in kJ/mol, ±2 kJ/mol)

O=C(O)NOC(F)(F)F + chloromethane (CCl) → methane (C) + O=C(O)N(Cl)OC(F)(F)F
Broken: H-N in O=C(O)NOC(F)(F)F 397.8, C-Cl in chloromethane (CCl) 349.7
Formed: H-C in methane (C) 438.0, N-Cl in O=C(O)N(Cl)OC(F)(F)F 195.7
ΔH = 747.5 - 633.7 = 113.8 kJ/mol